**Calculated tautomers (gas phase, 298.15 K, ±1.5 kJ/mol)**

tautomer A: tautomer B | ΔH (A to B) (kJ/mol) | ΔG (A to B) (kJ/mol)
CP(C)C=CCC=O: CP(C)C=CC=CO | 11 | 14